Computed bond lengths and angles (isolated molecules, atoms numbered as in the SMILES, hydrogens last)

CC(C)(C)COCOCc1ccco1:

bond: length (Å)
C1-C2: 1.527
C2-C3: 1.526
C2-C4: 1.526
C2-C5: 1.521
C5-O6: 1.420
O6-C7: 1.396
C7-O8: 1.402
O8-C9: 1.426
C9-C10: 1.483
C10:C11: 1.358
C11:C12: 1.432
C12:C13: 1.355
C13:O14: 1.358
O14:C10: 1.364

angle: value (degrees)
C1-C2-C3: 110.0
C1-C2-C4: 109.7
C1-C2-C5: 109.7
C3-C2-C4: 109.8
C3-C2-C5: 110.1
C4-C2-C5: 107.4
C2-C5-O6: 109.7
C5-O6-C7: 113.0
O6-C7-O8: 113.1
C7-O8-C9: 113.3
O8-C9-C10: 113.5
C9-C10-C11: 132.8
C9-C10-O14: 117.2
C11-C10-O14: 110.0

C=CN(C)CCC#N:

bond: length (Å)
C1=C2: 1.340
C2-N3: 1.386
N3-C4: 1.445
N3-C5: 1.444
C5-C6: 1.540
C6-C7: 1.460
C7#N8: 1.156

angle: value (degrees)
C1-C2-N3: 126.8
C2-N3-C4: 117.0
C2-N3-C5: 116.1
C4-N3-C5: 116.1
N3-C5-C6: 113.1
C5-C6-C7: 111.0
C6-C7-N8: 177.5

O=C(Nc1ccccc1C(=O)N[C@@H]1CCCCN1)c1ncno1:

bond: length (Å)
O1=C2: 1.211
C2-N3: 1.357
N3-C4: 1.400
C4:C5: 1.398
C5:C6: 1.387
C6:C7: 1.389
C7:C8: 1.386
C8:C9: 1.396
C9-C10: 1.495
C10=O11: 1.232
C10-N12: 1.348
N12-C13: 1.449
C13-C14: 1.522
C14-C15: 1.523
C15-C16: 1.524
C16-C17: 1.519
C17-N18: 1.464
C2-C19: 1.502
C19:N20: 1.294
N20:C21: 1.371
C21:N22: 1.303
N22:O23: 1.396
C9:C4: 1.411
N18-C13: 1.455
O23:C19: 1.338

angle: value (degrees)
O1-C2-N3: 127.5
O1-C2-C19: 119.9
N3-C2-C19: 112.6
C2-N3-C4: 126.9
N3-C4-C5: 122.0
N3-C4-C9: 118.4
C5-C4-C9: 119.6
C4-C5-C6: 120.1
C5-C6-C7: 120.9
C6-C7-C8: 119.1
C7-C8-C9: 121.5
C8-C9-C10: 120.5
C8-C9-C4: 118.8
C10-C9-C4: 120.7

O=CCC(=O)/C=C(\O)Oc1ccccc1:

bond: length (Å)
O1=C2: 1.205
C2-C3: 1.513
C3-C4: 1.506
C4=O5: 1.260
C4-C6: 1.411
C6=C7: 1.383
C7-O8: 1.292
C7-O9: 1.328
O9-C10: 1.401
C10:C11: 1.383
C11:C12: 1.391
C12:C13: 1.390
C13:C14: 1.392
C14:C15: 1.390
C15:C10: 1.385

angle: value (degrees)
O1-C2-C3: 123.2
C2-C3-C4: 110.3
C3-C4-O5: 117.5
C3-C4-C6: 119.8
O5-C4-C6: 122.6
C4-C6-C7: 117.0
C6-C7-O8: 122.7
C6-C7-O9: 119.3
O8-C7-O9: 118.0
C7-O9-C10: 118.7
O9-C10-C11: 117.6
O9-C10-C15: 120.0
C11-C10-C15: 122.2
C10-C11-C12: 118.7

COC(=O)CC[C@@H]1CO1:

bond: length (Å)
C1-O2: 1.432
O2-C3: 1.341
C3=O4: 1.206
C3-C5: 1.505
C5-C6: 1.521
C6-C7: 1.500
C7-C8: 1.459
C8-O9: 1.431
O9-C7: 1.435

angle: value (degrees)
C1-O2-C3: 114.5
O2-C3-O4: 123.3
O2-C3-C5: 111.3
O4-C3-C5: 125.4
C3-C5-C6: 112.5
C5-C6-C7: 111.7
C6-C7-C8: 121.5
C6-C7-O9: 115.0
C8-C7-O9: 59.3
C7-C8-O9: 59.5
C8-O9-C7: 61.2

CS(=O)(=O)c1ccc(CCCc2c[nH]nn2)o1:

bond: length (Å)
C1-S2: 1.761
S2=O3: 1.436
S2=O4: 1.430
S2-C5: 1.737
C5:C6: 1.357
C6:C7: 1.426
C7:C8: 1.360
C8-C9: 1.484
C9-C10: 1.533
C10-C11: 1.530
C11-C12: 1.494
C12:C13: 1.374
C13:N14: 1.348
N14:N15: 1.337
N15:N16: 1.304
C8:O17: 1.365
O17:C5: 1.361
N16:C12: 1.364

angle: value (degrees)
C1-S2-O3: 107.5
C1-S2-O4: 109.4
C1-S2-C5: 104.3
O3-S2-O4: 120.0
O3-S2-C5: 108.5
O4-S2-C5: 106.1
S2-C5-C6: 129.6
S2-C5-O17: 118.3
C6-C5-O17: 111.4
C5-C6-C7: 105.4
C6-C7-C8: 106.9
C7-C8-C9: 133.4
C7-C8-O17: 110.2
C9-C8-O17: 116.4